## Calculated reaction enthalpies from bond strengths (isolated molecules, 298.15 K, bond dissociation enthalpies in kJ/mol, ±3 kJ/mol)

CN(C)N1CCN(c2ccccc2)CC1 + Br -> CN(C)N1CCN(Br)CC1 + c1ccccc1; broken N-C in CN(C)N1CCN(c2ccccc2)CC1 402, Br-H in Br 365; formed N-Br in CN(C)N1CCN(Br)CC1 205, C-H in c1ccccc1 471; ΔH 767 - 676 = 91 kJ/mol